# Computed electron affinities of radicals (isolated molecules, 298.15 K, from a machine-learned potential, ±0.5 kcal/mol)

| radical | anion | electron affinity (kcal/mol) |
| --- | --- | --- |
| CS(=O)(=O)[CH]CC(F)Br | CS(=O)(=O)[CH-]CC(F)Br | 58.5 |
| [CH2]S(=O)(=O)CCC(F)Br | [CH2-]S(=O)(=O)CCC(F)Br | 60.8 |